**Enthalpies of isomers, calculated (gas phase, 298.15 K)**

C3H5F2N (±0.7 kJ/mol)

isomer	enthalpy above the lowest of these (kJ/mol)
N/C=C/C(F)F	0.0
N/C=C\C(F)F	4.6

C9H15F2N3O2S (±1.1 kJ/mol)

isomer	enthalpy above the lowest of these (kJ/mol)
COc1nc([C@@H](C(F)F)[C@@H](O)N(C)C)sc1N	0.0
COc1nc([C@@H](C(F)F)[C@H](O)N(C)C)sc1N	3.1

C10H19F2N3O5S2 (±1.3 kJ/mol)

isomer	enthalpy above the lowest of these (kJ/mol)
CN(CO[C@@H]1[C@@H](NN)[C@H](S(C)(=O)=O)CSC1(F)F)CC(=O)O	0.0
CN(CO[C@@H]1[C@@H](NN)[C@@H](S(C)(=O)=O)CSC1(F)F)CC(=O)O	4.3
CN(CO[C@@H]1[C@H](NN)[C@@H](S(C)(=O)=O)CSC1(F)F)CC(=O)O	7.2
CN(CO[C@@H]1[C@H](NN)[C@H](S(C)(=O)=O)CSC1(F)F)CC(=O)O	19.6